## Calculated enthalpies of isomers (gas phase, 298.15 K)

### C8H13NO2 (±0.2 kcal/mol)

isomer	ΔH relative to the lowest isomer listed (kcal/mol)
CC#CC/N=C(\COC)OC	0.0
CC#CC/N=C(/COC)OC	2.9

### C11H12O2S (±0.6 kcal/mol)

isomer	ΔH relative to the lowest isomer listed (kcal/mol)
CSc1cc(C(C)=O)cc(C(C)=O)c1	0.0
C#CCCc1cccc(S(C)(=O)=O)c1	48.9
CC(=O)Oc1cc(S)cc(C2CC2)c1	16.5